Computed conformers (gas phase, atoms numbered as in the SMILES, hydrogens last, ±0.1 kcal/mol)

**C[C@@H]1[C@@H](S(N)(=O)=O)CSC[C@H]1[N+](=O)[O-]**

| conformer | shape | ΔE (kcal/mol) |
| --- | --- | --- |
| 1 | C2-C3-S4-N5 172°; C3-S4-N5-H20 -113°; C10-C11-N12-O13 67°; C1 on C2 equatorial; S4 on C3 equatorial; N12 on C11 equatorial | 0.00 |
| 2 | C2-C3-S4-N5 49°; C3-S4-N5-H20 121°; C10-C11-N12-O13 -111°; C1 on C2 equatorial; S4 on C3 equatorial; N12 on C11 equatorial | 0.17 |
| 3 | C2-C3-S4-N5 -81°; C3-S4-N5-H20 -119°; C10-C11-N12-O13 67°; C1 on C2 equatorial; S4 on C3 equatorial; N12 on C11 equatorial | 0.23 |
| 4 | C2-C3-S4-N5 54°; C3-S4-N5-H20 -126°; C10-C11-N12-O13 177° | 3.32 |
| 5 | C2-C3-S4-N5 55°; C3-S4-N5-H20 96°; C10-C11-N12-O13 -118° | 3.45 |

**C[C@H]1[C@H]([N+](=O)[O-])N[C@](C)([Si](C)(C)C)[C@H](OC(F)(F)F)[C@]1(F)CO**

| conformer | shape | ΔE (kcal/mol) |
| --- | --- | --- |
| 1 | C2-C3-N4-O5 -69°; N7-C8-Si10-C11 -167°; C8-C14-O15-C16 133°; C14-O15-C16-F17 -20°; C14-C20-C22-O23 48°; C1 on C2 equatorial; N4 on C3 equatorial; C9 on C8 axial; Si10 on C8 equatorial; O15 on C14 axial; F21 on C20 axial; C22 on C20 equatorial | 0.00 |
| 2 | C2-C3-N4-O5 -19°; N7-C8-Si10-C11 168°; C8-C14-O15-C16 120°; C14-O15-C16-F17 -171°; C14-C20-C22-O23 -88°; C1 on C2 equatorial; N4 on C3 equatorial; C9 on C8 axial; Si10 on C8 equatorial; O15 on C14 axial; F21 on C20 axial; C22 on C20 equatorial | 3.37 |
| 3 | C2-C3-N4-O5 163°; N7-C8-Si10-C11 74°; C8-C14-O15-C16 132°; C14-O15-C16-F17 -22°; C14-C20-C22-O23 46°; C1 on C2 equatorial; N4 on C3 equatorial; C9 on C8 axial; Si10 on C8 equatorial; O15 on C14 axial; F21 on C20 axial; C22 on C20 equatorial | 4.21 |
| 4 | C2-C3-N4-O5 34°; N7-C8-Si10-C11 46°; C8-C14-O15-C16 146°; C14-O15-C16-F17 -149°; C14-C20-C22-O23 -92°; hydrogen bond O23-H···N7 1.89 Å | 4.44 |
| 5 | C2-C3-N4-O5 -24°; N7-C8-Si10-C11 170°; C8-C14-O15-C16 118°; C14-O15-C16-F17 -175°; C14-C20-C22-O23 -178°; hydrogen bond O23-H···O5 2.10 Å | 4.46 |

**C[C@H]1[C@H]([N+](=O)[O-])N[C@@](C)([Si](C)(C)C)[C@H](OC(F)(F)F)[C@]1(F)CO**

| conformer | shape | ΔE (kcal/mol) |
| --- | --- | --- |
| 1 | C2-C3-N4-O5 -70°; N7-C8-Si10-C11 35°; C8-C14-O15-C16 118°; C14-O15-C16-F17 -42°; C14-C20-C22-O23 53°; C1 on C2 equatorial; N4 on C3 equatorial; C9 on C8 equatorial; Si10 on C8 axial; O15 on C14 axial; F21 on C20 axial; C22 on C20 equatorial | 0.00 |
| 2 | C2-C3-N4-O5 21°; N7-C8-Si10-C11 -48°; C8-C14-O15-C16 112°; C14-O15-C16-F17 69°; C14-C20-C22-O23 58° | 4.46 |
| 3 | C2-C3-N4-O5 18°; N7-C8-Si10-C11 71°; C8-C14-O15-C16 105°; C14-O15-C16-F17 51°; C14-C20-C22-O23 -86°; hydrogen bond O23-H···O15 2.18 Å | 4.62 |
| 4 | C2-C3-N4-O5 20°; N7-C8-Si10-C11 66°; C8-C14-O15-C16 115°; C14-O15-C16-F17 -61°; C14-C20-C22-O23 -82° | 6.76 |
| 5 | C2-C3-N4-O5 103°; N7-C8-Si10-C11 -55°; C8-C14-O15-C16 141°; C14-O15-C16-F17 -52°; C14-C20-C22-O23 179° | 7.41 |

**C[C@H]1[C@H](S(N)(=O)=O)[C@H]2N[C@@H]3S[C@]3(O)[C@@H](O)[C@@H]2CC[C@H]1[Si](C)(C)C**

| conformer | shape | ΔE (kcal/mol) |
| --- | --- | --- |
| 1 | C2-C3-S4-N5 61°; C3-S4-N5-H29 119°; S11-C12-O13-H34 14°; C12-C14-O15-H36 -49°; C18-C19-Si20-C21 175°; hydrogen bond N9-H···O6 1.95 Å; hydrogen bond O15-H···O13 2.20 Å | 0.00 |
| 2 | C2-C3-S4-N5 62°; C3-S4-N5-H29 118°; S11-C12-O13-H34 176°; C12-C14-O15-H36 68°; C18-C19-Si20-C21 -71°; hydrogen bond N9-H···O7 1.97 Å; hydrogen bond O13-H···O15 2.24 Å | 0.34 |
| 3 | C2-C3-S4-N5 -65°; C3-S4-N5-H29 -123°; S11-C12-O13-H34 12°; C12-C14-O15-H36 -49°; C18-C19-Si20-C21 73°; hydrogen bond N9-H···O7 1.91 Å; hydrogen bond O15-H···O13 2.18 Å | 0.75 |
| 4 | C2-C3-S4-N5 167°; C3-S4-N5-H29 -123°; S11-C12-O13-H34 9°; C12-C14-O15-H36 -42°; C18-C19-Si20-C21 -78°; hydrogen bond O15-H···O13 2.07 Å | 1.98 |
| 5 | C2-C3-S4-N5 -62°; C3-S4-N5-H29 108°; S11-C12-O13-H34 21°; C12-C14-O15-H36 63°; C18-C19-Si20-C21 -170°; hydrogen bond N9-H···O6 1.93 Å | 2.22 |

**C[C@H]1[C@H](S(N)(=O)=O)[C@H]2N[C@@H]3S[C@@]3(O)[C@H](O)[C@@H]2CC[C@H]1[Si](C)(C)C**

| conformer | shape | ΔE (kcal/mol) |
| --- | --- | --- |
| 1 | C2-C3-S4-N5 -77°; C3-S4-N5-H29 -82°; S11-C12-O13-H34 -18°; C12-C14-O15-H36 -30°; C18-C19-Si20-C21 -74°; hydrogen bond N9-H···O6 2.03 Å; hydrogen bond O15-H···O13 2.06 Å | 0.00 |
| 2 | C2-C3-S4-N5 56°; C3-S4-N5-H29 124°; S11-C12-O13-H34 -62°; C12-C14-O15-H36 -40°; C18-C19-Si20-C21 174°; hydrogen bond N9-H···O7 1.94 Å; hydrogen bond O13-H···N9 2.06 Å; hydrogen bond O15-H···O13 2.24 Å | 0.22 |
| 3 | C2-C3-S4-N5 160°; C3-S4-N5-H29 126°; S11-C12-O13-H34 -31°; C12-C14-O15-H36 -36°; C18-C19-Si20-C21 44°; hydrogen bond O15-H···O13 2.08 Å | 1.25 |
| 4 | C2-C3-S4-N5 162°; C3-S4-N5-H29 99°; S11-C12-O13-H34 -39°; C12-C14-O15-H36 -41°; C18-C19-Si20-C21 -176° | 1.26 |
| 5 | C2-C3-S4-N5 -84°; C3-S4-N5-H29 -81°; S11-C12-O13-H34 -23°; C12-C14-O15-H36 -38°; C18-C19-Si20-C21 169°; hydrogen bond N9-H···O7 1.88 Å; hydrogen bond O15-H···O13 2.22 Å | 1.90 |

**C[C@H]1[C@H](S(N)(=O)=O)[C@@H]2N[C@H]3S[C@@]3(O)[C@H](O)[C@@H]2CC[C@@H]1[Si](C)(C)C**

| conformer | shape | ΔE (kcal/mol) |
| --- | --- | --- |
| 1 | C2-C3-S4-N5 23°; C3-S4-N5-H29 -114°; S11-C12-O13-H34 -180°; C12-C14-O15-H36 -88°; C18-C19-Si20-C21 46°; hydrogen bond O13-H···O15 2.19 Å; hydrogen bond O15-H···O6 1.90 Å | 0.00 |
| 2 | C2-C3-S4-N5 69°; C3-S4-N5-H29 127°; S11-C12-O13-H34 -6°; C12-C14-O15-H36 3°; C18-C19-Si20-C21 -67°; hydrogen bond N9-H···O7 2.18 Å; hydrogen bond O15-H···O13 1.93 Å | 0.20 |
| 3 | C2-C3-S4-N5 -60°; C3-S4-N5-H29 -89°; S11-C12-O13-H34 12°; C12-C14-O15-H36 38°; C18-C19-Si20-C21 -75°; hydrogen bond N5-H···O15 1.91 Å; hydrogen bond O15-H···O13 2.05 Å | 0.38 |
| 4 | C2-C3-S4-N5 -155°; C3-S4-N5-H29 57°; S11-C12-O13-H34 98°; C12-C14-O15-H36 -72°; C18-C19-Si20-C21 -71°; hydrogen bond N5-H···N9 2.25 Å | 2.22 |